## Calculated conformers (gas phase, atoms numbered as in the SMILES, hydrogens last, ±0.4 kJ/mol)

### C=CC[C@H]1O[C@@H]1c1ccco1

| conformer | shape | energy above the lowest (kJ/mol) |
| --- | --- | --- |
| 1 | C1-C2-C3-C4 121°; C2-C3-C4-O5 75°; O5-C6-C7-C8 -10° | 0.00 |
| 2 | C1-C2-C3-C4 -116°; C2-C3-C4-O5 -160°; O5-C6-C7-C8 -8° | 0.50 |
| 3 | C1-C2-C3-C4 9°; C2-C3-C4-O5 -159°; O5-C6-C7-C8 -7° | 0.86 |
| 4 | C1-C2-C3-C4 -115°; C2-C3-C4-O5 80°; O5-C6-C7-C8 129° | 1.22 |
| 5 | C1-C2-C3-C4 119°; C2-C3-C4-O5 -164°; O5-C6-C7-C8 -10° | 1.86 |

### O=P(O)(O)O[P@](=O)(O)OCc1ccncc1

| conformer | shape | energy above the lowest (kJ/mol) |
| --- | --- | --- |
| 1 | O1-P2-O3-H17 -76°; O1-P2-O4-H18 15°; O1-P2-O5-P6 56°; P2-O5-P6-O7 55°; O5-P6-O8-H19 45°; hydrogen bond O3-H···O7 1.97 Å; hydrogen bond O8-H···O1 2.00 Å | 0.00 |
| 2 | O1-P2-O3-H17 11°; O1-P2-O4-H18 -75°; O1-P2-O5-P6 56°; P2-O5-P6-O7 54°; O5-P6-O8-H19 49°; hydrogen bond O4-H···O7 1.99 Å; hydrogen bond O8-H···O1 2.01 Å | 4.62 |
| 3 | O1-P2-O3-H17 11°; O1-P2-O4-H18 -76°; O1-P2-O5-P6 56°; P2-O5-P6-O7 54°; O5-P6-O8-H19 49°; hydrogen bond O4-H···O7 1.98 Å; hydrogen bond O8-H···O1 2.01 Å | 6.31 |
| 4 | O1-P2-O3-H17 79°; O1-P2-O4-H18 -12°; O1-P2-O5-P6 -79°; P2-O5-P6-O7 -20°; O5-P6-O8-H19 103°; hydrogen bond O3-H···O7 1.84 Å | 6.57 |
| 5 | O1-P2-O3-H17 85°; O1-P2-O4-H18 -13°; O1-P2-O5-P6 -78°; P2-O5-P6-O7 -34°; O5-P6-O8-H19 81°; hydrogen bond O3-H···O7 1.84 Å | 14.13 |

### C[Si](C)(C)CC(=O)OCOC(F)(F)F

| conformer | shape | energy above the lowest (kJ/mol) |
| --- | --- | --- |
| 1 | C1-Si2-C5-C6 -75°; Si2-C5-C6-O7 78°; C5-C6-O8-C9 173°; C6-O8-C9-O10 -84°; O8-C9-O10-C11 -90° | 0.00 |
| 2 | C1-Si2-C5-C6 -87°; Si2-C5-C6-O7 -101°; C5-C6-O8-C9 -174°; C6-O8-C9-O10 82°; O8-C9-O10-C11 90° | 0.65 |
| 3 | C1-Si2-C5-C6 177°; Si2-C5-C6-O7 85°; C5-C6-O8-C9 171°; C6-O8-C9-O10 -83°; O8-C9-O10-C11 161° | 5.52 |
| 4 | C1-Si2-C5-C6 -71°; Si2-C5-C6-O7 -90°; C5-C6-O8-C9 -178°; C6-O8-C9-O10 -178°; O8-C9-O10-C11 -92° | 7.64 |
| 5 | C1-Si2-C5-C6 56°; Si2-C5-C6-O7 85°; C5-C6-O8-C9 176°; C6-O8-C9-O10 -173°; O8-C9-O10-C11 -91° | 8.54 |

### CC(=O)[C@H]1OCC[C@H]2C[C@H](N)OC[C@@]21C(N)=O

| conformer | shape | energy above the lowest (kJ/mol) |
| --- | --- | --- |
| 1 | C1-C2-C4-O5 5°; C9-C10-N11-H30 54°; C13-C14-C15-N16 39°; C14-C15-N16-H34 -14°; C2 on C4 equatorial; C9 on C8 equatorial; C13 on C14 equatorial; C15 on C14 axial; C7 on C8 equatorial; N11 on C10 axial; C15 on C14 axial; C4 on C14 equatorial; hydrogen bond N16-H···O12 1.95 Å | 0.00 |
| 2 | C1-C2-C4-O5 -2°; C9-C10-N11-H30 54°; C13-C14-C15-N16 -56°; C14-C15-N16-H34 172°; C2 on C4 equatorial; C9 on C8 equatorial; C13 on C14 equatorial; C15 on C14 axial; C7 on C8 equatorial; N11 on C10 axial; C15 on C14 axial; C4 on C14 equatorial | 1.12 |
| 3 | C1-C2-C4-O5 1°; C9-C10-N11-H30 -54°; C13-C14-C15-N16 31°; C14-C15-N16-H34 -5°; hydrogen bond N16-H···O12 1.97 Å | 2.33 |
| 4 | C1-C2-C4-O5 1°; C9-C10-N11-H30 169°; C13-C14-C15-N16 30°; C14-C15-N16-H34 -175°; hydrogen bond N16-H···O12 1.97 Å | 5.73 |
| 5 | C1-C2-C4-O5 -28°; C9-C10-N11-H30 -180°; C13-C14-C15-N16 175°; C14-C15-N16-H34 169°; C2 on C4 equatorial; C9 on C8 equatorial; C13 on C14 equatorial; C15 on C14 axial; C7 on C8 equatorial; N11 on C10 axial; C15 on C14 axial; C4 on C14 equatorial; hydrogen bond N16-H···O5 2.08 Å | 17.33 |